**Computed tautomeric equilibria (gas phase, 298.15 K, ±0.02 eV)**

| tautomer A | tautomer B | ΔH (A to B) (eV) | ΔG (A to B) (eV) | B at equilibrium (%) |
| --- | --- | --- | --- | --- |
| CC(=O)Nc1ccc(N)nc1 | C=C(O)Nc1ccc(N)nc1 | 1.050 | 1.077 | <1 |
| CC(=O)Nc1ccc(N)nc1 | CC(O)=Nc1ccc(N)nc1 | 0.427 | 0.455 | <1 |
| CC(=O)Nc1ccc(N)nc1 | C=C(O)Nc1ccc(=N)[nH]c1 | 1.680 | 1.700 | <1 |
| CC(=O)Nc1ccc(N)nc1 | CC(=O)Nc1ccc(=N)[nH]c1 | 0.626 | 0.628 | <1 |